Enthalpies of homolysis, calculated (isolated molecules, 298.15 K, machine-learned potential, ±0.5 kcal/mol)

CC(C)C(C)(C)CO:

bond  radicals formed                              enthalpy of homolysis (kcal/mol)
C-C   [CH3] (methyl radical) + C[CH]C(C)(C)CO      85.7
C-C   C[CH]C (isopropyl radical) + C[C](C)CO       82.6
C-C   C[C](CO)C(C)C + [CH3] (methyl radical)       86.2
C-C   C[C](C)C(C)C + [CH2]O                        82.6
C-O   [CH2]C(C)(C)C(C)C + [OH] (hydroxyl radical)  94.3
C-H   [CH2]C(C)C(C)(C)CO + [H] (hydrogen atom)     101.0
C-H   C[C](C)C(C)(C)CO + [H] (hydrogen atom)       96.5
C-H   [CH2]C(C)(CO)C(C)C + [H] (hydrogen atom)     101.2
C-H   CC(C)C(C)(C)[CH]O + [H] (hydrogen atom)      95.2
O-H   CC(C)C(C)(C)C[O] + [H] (hydrogen atom)       104.4

CC#CCSSC[SiH3]:

bond  radicals formed                           enthalpy of homolysis (kcal/mol)
C-C   [CH3] (methyl radical) + [C]#CCSSC[SiH3]  125.9
C-C   [C]#CC + [CH2]SSC[SiH3]                   117.8
C-S   [CH2]C#CC + [SiH3]CS[S]                   46.5
S-S   CC#CC[S] + [SiH3]C[S]                     64.7
C-S   CC#CCS[S] + [CH2][SiH3]                   57.0
C-Si  [CH2]SSCC#CC + [SiH3]                     81.2
C-H   [CH2]C#CCSSC[SiH3] + [H] (hydrogen atom)  90.4
C-H   CC#C[CH]SSC[SiH3] + [H] (hydrogen atom)   85.0
C-H   CC#CCSS[CH][SiH3] + [H] (hydrogen atom)   90.4
Si-H  CC#CCSSC[SiH2] + [H] (hydrogen atom)      91.6

CNc1cc(N)nnc1OC(C)P(C)C:

bond  radicals formed                                     enthalpy of homolysis (kcal/mol)
C-N   [CH3] (methyl radical) + CC(Oc1nnc(N)cc1[NH])P(C)C  76.7
C-N   C[NH] + CC(Oc1[c]cc(N)nn1)P(C)C                     105.9
C-N   CNc1c[c]nnc1OC(C)P(C)C + [NH2] (amino radical)      104.7
C-O   CNc1[c]nnc(N)c1 + CC([O])P(C)C                      95.0
C-O   CNc1cc(N)nnc1[O] + C[CH]P(C)C                       58.1
C-C   CNc1cc(N)nnc1O[CH]P(C)C + [CH3] (methyl radical)    85.4
C-P   C[CH]Oc1nnc(N)cc1NC + C[P]C                         69.2
C-P   CNc1cc(N)nnc1OC(C)[P]C + [CH3] (methyl radical)     75.2
C-H   [CH2]Nc1cc(N)nnc1OC(C)P(C)C + [H] (hydrogen atom)   91.5
N-H   C[N]c1cc(N)nnc1OC(C)P(C)C + [H] (hydrogen atom)     95.0
C-H   CNc1[c]c(N)nnc1OC(C)P(C)C + [H] (hydrogen atom)     112.3
N-H   CNc1cc([NH])nnc1OC(C)P(C)C + [H] (hydrogen atom)    93.6
C-H   CNc1cc(N)nnc1O[C](C)P(C)C + [H] (hydrogen atom)     95.7
C-H   [CH2]C(Oc1nnc(N)cc1NC)P(C)C + [H] (hydrogen atom)   101.2
C-H   [CH2]P(C)C(C)Oc1nnc(N)cc1NC + [H] (hydrogen atom)   97.6

BrC1CC(C2CC2)CO1:

bond  radicals formed                            enthalpy of homolysis (kcal/mol)
C-Br  [Br] (bromine atom) + [CH]1CC(C2CC2)CO1    69.7
C-C   BrC1C[CH]CO1 + [CH]1CC1                    97.4
C-H   Br[C]1CC(C2CC2)CO1 + [H] (hydrogen atom)   96.9
C-H   BrC1[CH]C(C2CC2)CO1 + [H] (hydrogen atom)  95.5
C-H   BrC1C[C](C2CC2)CO1 + [H] (hydrogen atom)   95.0
C-H   BrC1CC([C]2CC2)CO1 + [H] (hydrogen atom)   106.9
C-H   BrC1CC(C2[CH]C2)CO1 + [H] (hydrogen atom)  109.0
C-H   BrC1CC(C2CC2)[CH]O1 + [H] (hydrogen atom)  95.8